**Geometry (computed, isolated molecules, Å, at the energy minimum)**

26
C8H15NO2
O -3.45 1.87 -0.05
H -3.61 -0.10 -0.69
H 0.17 -1.25 -3.14
C -0.11 0.10 1.31
H 2.71 1.57 1.73
C -3.02 0.81 -0.87
C -1.55 0.49 -0.66
H 1.04 1.11 -0.15
O 3.33 -0.12 0.87
H 2.16 -1.67 0.13
C 3.06 -1.49 0.73
H 0.37 0.51 -2.63
H -1.96 -0.63 1.03
C -0.13 -0.44 -2.50
N -1.38 0.15 0.75
H -1.56 -1.56 -1.46
C -1.08 -0.59 -1.58
H -0.98 1.41 -0.85
C 2.31 0.57 1.57
H 2.15 0.11 2.55
H 2.92 -1.97 1.71
H -3.19 1.11 -1.90
H 3.91 -1.94 0.23
H -3.03 1.73 0.81
C 1.02 0.63 0.81
H -0.08 -0.39 2.27

Structure: C=C[C@@H](CO)N/C=C/COC

26
C8H15NO2
H -1.84 -2.06 0.54
H 0.73 -0.64 -3.34
C 1.95 0.68 -1.43
H -0.05 -0.41 -0.23
H -2.70 2.15 0.67
H 1.40 0.76 2.00
C -1.86 0.47 1.59
H 2.58 1.34 -2.03
H -0.34 -0.54 2.69
C 1.27 0.49 0.96
C 2.06 1.03 0.02
H 2.83 1.73 0.33
H -1.11 1.56 -0.05
H 0.37 -2.68 1.26
N 0.28 -0.45 0.72
C -0.79 -0.58 1.69
C -1.89 1.44 0.68
O -0.42 -2.98 1.74
H -0.61 0.52 -3.45
H 2.28 -0.35 -1.61
C -1.39 -1.98 1.54
H -2.66 0.39 2.32
O 0.59 0.80 -1.85
H 1.05 1.03 -3.86
H -2.17 -2.14 2.27
C 0.44 0.41 -3.20

Structure: C=C[C@@H](CO)N/C=C\COC

22
C10H11F
F -3.86 0.47 -0.77
H 1.86 -1.02 -0.78
H -3.39 -0.07 1.10
C 0.17 -0.02 -1.58
H -2.43 1.25 0.40
C -1.85 -0.71 -0.28
H 1.04 -1.06 1.61
C 3.81 0.56 1.70
H -1.33 -1.41 1.75
H 0.60 0.36 -2.50
C 0.42 -0.83 0.76
C -1.15 -0.21 -1.51
H 4.57 0.38 2.42
C 1.12 -0.29 -0.45
C 2.95 0.78 0.88
C -0.90 -1.02 0.83
H -1.77 0.02 -2.36
H 1.20 1.75 0.26
H -2.40 -1.63 -0.54
H 2.35 1.40 -1.02
C 1.90 1.00 -0.11
C -2.89 0.29 0.20

Structure: C#CC[C@H]1C=C[C@@H](CF)C=C1

32
C10H20N2
H -2.54 -2.00 1.94
N 1.98 2.55 1.16
H -0.77 -1.05 -2.36
H 2.87 2.52 1.62
H 0.65 1.01 -2.57
C 0.80 1.32 -0.46
H 1.41 1.30 2.80
C 0.67 0.40 -1.66
C -2.52 -2.59 1.02
H 1.44 -0.19 0.90
C -2.26 -1.72 -0.20
H 2.19 2.95 -0.91
C 1.00 1.68 1.86
H -0.12 -1.84 -0.12
H -0.02 2.05 -0.52
H -1.75 -3.35 1.13
H 2.64 -0.13 -1.89
C 2.09 2.10 -0.24
H -3.03 -0.95 -0.27
H -1.47 0.41 -1.67
C -0.67 -0.33 -1.54
C -0.69 -0.10 0.97
H 0.11 2.26 2.11
H -1.48 0.66 0.96
H -3.48 -3.10 0.94
H -0.78 -0.64 1.92
H -2.35 -2.34 -1.10
H 2.96 1.44 -0.39
H 1.59 -1.25 -2.42
N 1.76 -0.58 -1.68
C -0.88 -1.06 -0.21
C 0.66 0.58 0.87

Structure: CC[C@@H]1C[C@@H]2CNC[C@H]2[C@@H](N)C1